**Reaction thermochemistry, computed (gas phase, 298.15 K, machine-learned potential, ±3 kJ/mol)**

reaction: reaction enthalpy (kJ/mol), ΔG (kJ/mol)
N#CCC=CC1CC1 + Cl = N#CCCC(Cl)C1CC1: -72, -26
N#CCC=CC1CC1 + [H][H] = CCCC=CCC#N: -152, -120
CC(=O)Oc1cc(C(N)=O)ccn1 + O[N+](=O)[O-] = CC(=O)Oc1cc(C(N)=O)c([N+](=O)[O-])cn1 + O: -95, -89
CC(=O)Oc1cc(C(N)=O)ccn1 + ClCl = NC(=O)c1ccnc(OC(=O)CCl)c1 + Cl: -94, -91